Calculated conformers (isolated molecules, atoms numbered as in the SMILES, hydrogens last, ±0.4 kJ/mol):

CCc1oc(NC(C)=O)cc1S(C)(=O)=O

conformer,shape,relative energy (kJ/mol)
1,C1-C2-C3-O4 86°; O4-C5-N6-C7 175°; C5-N6-C7-C8 -179°; C10-C11-S12-C13 78°,0.0
2,C1-C2-C3-O4 -72°; O4-C5-N6-C7 176°; C5-N6-C7-C8 -178°; C10-C11-S12-C13 75°,1.3
3,C1-C2-C3-O4 -88°; O4-C5-N6-C7 175°; C5-N6-C7-C8 178°; C10-C11-S12-C13 73°,1.5
4,C1-C2-C3-O4 76°; O4-C5-N6-C7 -172°; C5-N6-C7-C8 -1°; C10-C11-S12-C13 86°,9.3

CN(C)c1cc(F)c(O)o1

conformer,shape,relative energy (kJ/mol)
1,C1-N2-C4-C5 138°; C6-C8-O9-H18 112°,0.0
2,C1-N2-C4-C5 134°; C6-C8-O9-H18 1°,2.1

18
CN(C)c1cc(F)c(O)o1 conformer 1, 0.0 kJ/mol
C 2.182 0.069 0.029
N 0.926 0.761 0.289
C 0.843 1.314 1.625
C -0.211 0.071 -0.079
C -1.420 -0.106 0.520
C -2.200 -0.813 -0.451
F -3.463 -1.199 -0.288
C -1.436 -1.030 -1.538
O -1.616 -1.743 -2.660
O -0.190 -0.489 -1.319
H 2.999 0.771 0.173
H 2.324 -0.785 0.703
H 2.201 -0.284 -0.996
H 0.788 0.535 2.397
H -0.037 1.948 1.705
H 1.727 1.921 1.805
H -1.729 0.211 1.498
H -1.688 -1.150 -3.413

18
CN(C)c1cc(F)c(O)o1 conformer 2, 2.1 kJ/mol
C -1.010 -1.615 1.131
N -0.789 -1.005 -0.174
C -0.278 -1.940 -1.155
C -0.074 0.177 -0.144
C 0.965 0.663 -0.872
C 1.140 2.005 -0.396
F 2.055 2.889 -0.817
C 0.232 2.223 0.573
O -0.070 3.241 1.397
O -0.530 1.116 0.744
H -1.712 -2.438 1.013
H -0.079 -2.001 1.564
H -1.440 -0.885 1.809
H -0.943 -2.799 -1.195
H -0.259 -1.468 -2.135
H 0.734 -2.290 -0.912
H 1.531 0.160 -1.633
H 0.526 3.968 1.199

COC(=O)c1cc(C(C)(C)C)oc1S

conformer,shape,relative energy (kJ/mol)
1,C1-O2-C3-O4 0°; O2-C3-C5-C6 0°; C6-C7-C8-C9 0°; O12-C13-S14-H28 180°,0.0
2,C1-O2-C3-O4 0°; O2-C3-C5-C6 -180°; C6-C7-C8-C9 0°; O12-C13-S14-H28 179°,9.4
3,C1-O2-C3-O4 0°; O2-C3-C5-C6 0°; C6-C7-C8-C9 0°; O12-C13-S14-H28 0°,9.5
4,C1-O2-C3-O4 0°; O2-C3-C5-C6 -180°; C6-C7-C8-C9 120°; O12-C13-S14-H28 -1°,10.7

COC(=O)c1cc(C=O)co1

conformer,shape,relative energy (kJ/mol)
1,C1-O2-C3-O4 0°; O2-C3-C5-C6 0°; C6-C7-C8-O9 0°,0.0
2,C1-O2-C3-O4 0°; O2-C3-C5-C6 180°; C6-C7-C8-O9 0°,0.7
3,C1-O2-C3-O4 0°; O2-C3-C5-C6 0°; C6-C7-C8-O9 179°,3.9

17
COC(=O)c1cc(C=O)co1 conformer 1, 0.0 kJ/mol
C -1.216 -0.868 -3.164
O -0.846 -0.290 -1.906
C -0.049 -1.067 -1.162
O 0.350 -2.155 -1.485
C 0.269 -0.401 0.109
C -0.084 0.797 0.637
C 0.558 0.862 1.913
C 0.507 1.942 2.896
O -0.116 2.967 2.733
C 1.246 -0.310 2.044
O 1.084 -1.088 0.963
H -1.845 -0.130 -3.646
H -0.331 -1.070 -3.760
H -1.761 -1.794 -3.004
H -0.715 1.541 0.186
H 1.082 1.768 3.821
H 1.869 -0.705 2.827

17
COC(=O)c1cc(C=O)co1 conformer 2, 0.7 kJ/mol
C 2.831 2.186 -0.524
O 1.718 1.311 -0.749
C 1.109 0.909 0.368
O 1.427 1.235 1.484
C -0.016 0.004 0.097
C -0.865 -0.607 0.960
C -1.758 -1.372 0.146
C -2.867 -2.225 0.572
O -3.181 -2.390 1.729
C -1.370 -1.154 -1.144
O -0.316 -0.323 -1.197
H 2.505 3.084 -0.006
H 3.212 2.426 -1.509
H 3.587 1.684 0.072
H -0.858 -0.528 2.032
H -3.417 -2.725 -0.243
H -1.742 -1.514 -2.087

17
COC(=O)c1cc(C=O)co1 conformer 3, 3.9 kJ/mol
C -1.027 0.144 -3.341
O -0.559 -0.164 -2.022
C -0.578 0.878 -1.179
O -0.947 1.987 -1.465
C -0.083 0.472 0.141
C 0.364 -0.711 0.638
C 0.710 -0.457 2.001
C 1.246 -1.401 2.985
O 1.526 -1.101 4.124
C 0.440 0.866 2.213
O -0.040 1.440 1.100
H -0.959 -0.784 -3.896
H -0.402 0.910 -3.792
H -2.054 0.497 -3.303
H 0.436 -1.636 0.095
H 1.388 -2.432 2.621
H 0.541 1.493 3.080